**Calculated conformers (isolated molecules, atoms numbered as in the SMILES, hydrogens last, machine-learned potential, ±0.1 kcal/mol)**

**CC(=O)[C@]12CC[C@](Cl)(Br)C[C@H]1S[C@H](O)C2**

conformer	shape	relative energy (kcal/mol)
1	C1-C2-C4-C5 71°; S12-C13-O14-H27 -77°; C2 on C4 equatorial; C15 on C4 axial; Cl8 on C7 equatorial; Br9 on C7 axial; S12 on C11 equatorial; hydrogen bond O14-H···O3 1.99 Å	0.00
2	C1-C2-C4-C5 -70°; S12-C13-O14-H27 24°; C2 on C4 equatorial; C15 on C4 axial; Cl8 on C7 equatorial; Br9 on C7 axial; S12 on C11 equatorial	2.48
3	C1-C2-C4-C5 -78°; S12-C13-O14-H27 36°	4.30

**CC(=O)[C@]12CC[C@](Cl)(Br)C[C@@H]1S[C@@H](O)C2**

conformer	shape	relative energy (kcal/mol)
1	C1-C2-C4-C5 -105°; S12-C13-O14-H27 -57°; C2 on C4 axial; C15 on C4 equatorial; Cl8 on C7 axial; Br9 on C7 equatorial; S12 on C11 equatorial	0.00
2	C1-C2-C4-C5 172°; S12-C13-O14-H27 -56°; C2 on C4 axial; C15 on C4 equatorial; Cl8 on C7 axial; Br9 on C7 equatorial; S12 on C11 equatorial	2.02
3	C1-C2-C4-C5 51°; S12-C13-O14-H27 -64°; C2 on C4 axial; C15 on C4 equatorial; Cl8 on C7 axial; Br9 on C7 equatorial; S12 on C11 equatorial	3.48

**CC(=O)[C@]12CC[C@@](Cl)(Br)C[C@H]1S[C@H](O)C2**

conformer	shape	relative energy (kcal/mol)
1	C1-C2-C4-C5 72°; S12-C13-O14-H27 -78°; C2 on C4 equatorial; C15 on C4 axial; Cl8 on C7 axial; Br9 on C7 equatorial; S12 on C11 equatorial; hydrogen bond O14-H···O3 1.99 Å	0.00
2	C1-C2-C4-C5 -71°; S12-C13-O14-H27 26°; C2 on C4 equatorial; C15 on C4 axial; Cl8 on C7 axial; Br9 on C7 equatorial; S12 on C11 equatorial	2.37
3	C1-C2-C4-C5 -78°; S12-C13-O14-H27 34°	4.10

**CC(=O)[C@]12CC[C@@H](O)[C@H]1CCN2**

conformer	shape	relative energy (kcal/mol)
1	C1-C2-C4-C5 69°; C6-C7-O8-H21 73°; hydrogen bond O8-H···N12 2.04 Å	0.00
2	C1-C2-C4-C5 -84°; C6-C7-O8-H21 74°; hydrogen bond O8-H···N12 2.09 Å	2.09
3	C1-C2-C4-C5 57°; C6-C7-O8-H21 -174°	2.28
4	C1-C2-C4-C5 -92°; C6-C7-O8-H21 -171°	2.72

**CC(=O)[C@]12CC[C@H](P(C)C)[C@H]([N+](=O)[O-])[C@H]1CCCCN2**

conformer	shape	relative energy (kcal/mol)
1	C1-C2-C4-C5 -31°; C6-C7-P8-C9 78°; C7-C11-N12-O13 -25°; C2 on C4 axial; N20 on C4 equatorial; P8 on C7 equatorial; N12 on C11 axial; C16 on C15 axial	0.00
2	C1-C2-C4-C5 -26°; C6-C7-P8-C9 171°; C7-C11-N12-O13 132°; C2 on C4 axial; N20 on C4 equatorial; P8 on C7 equatorial; N12 on C11 axial; C16 on C15 axial	0.20
3	C1-C2-C4-C5 -78°; C6-C7-P8-C9 49°; C7-C11-N12-O13 -87°; C2 on C4 equatorial; N20 on C4 axial; P8 on C7 axial; N12 on C11 equatorial; C16 on C15 equatorial	1.00
4	C1-C2-C4-C5 166°; C6-C7-P8-C9 169°; C7-C11-N12-O13 133°; C2 on C4 axial; N20 on C4 equatorial; P8 on C7 equatorial; N12 on C11 axial; C16 on C15 axial	1.94

**CC(=O)[C@]12CC[C@H](P(C)C)[C@@H]([N+](=O)[O-])[C@H]1CCCCN2**

conformer	shape	relative energy (kcal/mol)
1	C1-C2-C4-C5 -41°; C6-C7-P8-C9 64°; C7-C11-N12-O13 -144°; C2 on C4 axial; N20 on C4 equatorial; P8 on C7 equatorial; N12 on C11 equatorial; C16 on C15 axial	0.00
2	C1-C2-C4-C5 -44°; C6-C7-P8-C9 74°; C7-C11-N12-O13 -155°; C2 on C4 axial; N20 on C4 equatorial; P8 on C7 equatorial; N12 on C11 equatorial; C16 on C15 axial	0.12
3	C1-C2-C4-C5 -59°; C6-C7-P8-C9 167°; C7-C11-N12-O13 37°; C2 on C4 axial; N20 on C4 equatorial; P8 on C7 equatorial; N12 on C11 equatorial; C16 on C15 axial	0.70
4	C1-C2-C4-C5 164°; C6-C7-P8-C9 175°; C7-C11-N12-O13 -141°; C2 on C4 axial; N20 on C4 equatorial; P8 on C7 equatorial; N12 on C11 equatorial; C16 on C15 axial	1.01
5	C1-C2-C4-C5 -47°; C6-C7-P8-C9 175°; C7-C11-N12-O13 39°; C2 on C4 axial; N20 on C4 equatorial; P8 on C7 equatorial; N12 on C11 equatorial; C16 on C15 axial	2.12